# Calculated conformers (gas phase, atoms numbered as in the SMILES, hydrogens last, ±0.4 kJ/mol)

## O=C(O[C@@]12CCC[C@@H]1[C@@H](Cl)CCO2)[C@H]1CNC[C@@H]2CCCCC[C@@H]21

conformer: shape | ΔE (kJ/mol)
1: O1-C2-O3-C4 2°; C2-O3-C4-C5 -60°; O1-C2-C14-C15 -63°; O3 on C4 axial; C5 on C4 equatorial; C7 on C8 axial; Cl10 on C9 axial; C2 on C14 equatorial; C19 on C18 axial; C23 on C24 equatorial | 0.0
2: O1-C2-O3-C4 -6°; C2-O3-C4-C5 56°; O1-C2-C14-C15 114°; O3 on C4 axial; C5 on C4 equatorial; C7 on C8 axial; Cl10 on C9 axial; C2 on C14 equatorial; C19 on C18 axial; C23 on C24 equatorial | 5.4
3: O1-C2-O3-C4 -2°; C2-O3-C4-C5 53°; O1-C2-C14-C15 -64° | 10.0
4: O1-C2-O3-C4 2°; C2-O3-C4-C5 -170°; O1-C2-C14-C15 -130° | 18.2
5: O1-C2-O3-C4 6°; C2-O3-C4-C5 -177°; O1-C2-C14-C15 113°; O3 on C4 equatorial; C5 on C4 axial; C7 on C8 equatorial; Cl10 on C9 equatorial; C2 on C14 equatorial; C19 on C18 axial; C23 on C24 equatorial | 20.6

## O=C(O[C@@]12CCC[C@@H]1[C@H](Cl)CCO2)[C@@H]1CNC[C@@H]2CCCCC[C@H]21

1: O1-C2-O3-C4 4°; C2-O3-C4-C5 -62°; O1-C2-C14-C15 44° | 0.0
2: O1-C2-O3-C4 0°; C2-O3-C4-C5 -57°; O1-C2-C14-C15 85° | 0.4
3: O1-C2-O3-C4 -5°; C2-O3-C4-C5 57°; O1-C2-C14-C15 125° | 7.2
4: O1-C2-O3-C4 -3°; C2-O3-C4-C5 56°; O1-C2-C14-C15 53° | 8.0
5: O1-C2-O3-C4 0°; C2-O3-C4-C5 61°; O1-C2-C14-C15 -114° | 9.6

## O=C(O[C@@]12CCCC[C@@H]1CCC2)[C@@H]1C[C@@H](S)CCN1

1: O1-C2-O3-C4 -1°; C2-O3-C4-C5 69°; O1-C2-C13-C14 140°; C14-C15-S16-H39 178°; O3 on C4 axial; C12 on C4 equatorial; C10 on C9 axial; C2 on C13 axial; S16 on C15 equatorial | 0.0
2: O1-C2-O3-C4 -4°; C2-O3-C4-C5 70°; O1-C2-C13-C14 -20°; C14-C15-S16-H39 -62°; O3 on C4 axial; C12 on C4 equatorial; C10 on C9 axial; C2 on C13 axial; S16 on C15 equatorial | 1.4
3: O1-C2-O3-C4 0°; C2-O3-C4-C5 -179°; O1-C2-C13-C14 146°; C14-C15-S16-H39 179°; O3 on C4 axial; C12 on C4 equatorial; C10 on C9 axial; C2 on C13 axial; S16 on C15 equatorial | 3.5
4: O1-C2-O3-C4 3°; C2-O3-C4-C5 179°; O1-C2-C13-C14 -12°; C14-C15-S16-H39 63°; O3 on C4 axial; C12 on C4 equatorial; C10 on C9 axial; C2 on C13 axial; S16 on C15 equatorial | 6.9
5: O1-C2-O3-C4 -1°; C2-O3-C4-C5 149°; O1-C2-C13-C14 142°; C14-C15-S16-H39 -56°; O3 on C4 equatorial; C12 on C4 axial; C10 on C9 equatorial; C2 on C13 axial; S16 on C15 equatorial | 13.7

## O=C(O[C@@]12CCCC[C@H]1CCC2)[C@@H]1C[C@@H](S)CCN1

1: O1-C2-O3-C4 -3°; C2-O3-C4-C5 66°; O1-C2-C13-C14 90°; C14-C15-S16-H39 179°; O3 on C4 axial; C12 on C4 equatorial; C10 on C9 equatorial; C2 on C13 equatorial; S16 on C15 axial | 0.0
2: O1-C2-O3-C4 -5°; C2-O3-C4-C5 67°; O1-C2-C13-C14 -93°; C14-C15-S16-H39 -59°; O3 on C4 axial; C12 on C4 equatorial; C10 on C9 equatorial; C2 on C13 equatorial; S16 on C15 axial | 3.3
3: O1-C2-O3-C4 -4°; C2-O3-C4-C5 67°; O1-C2-C13-C14 -96°; C14-C15-S16-H39 180°; O3 on C4 axial; C12 on C4 equatorial; C10 on C9 equatorial; C2 on C13 equatorial; S16 on C15 axial | 4.1
4: O1-C2-O3-C4 -3°; C2-O3-C4-C5 66°; O1-C2-C13-C14 -103°; C14-C15-S16-H39 -179°; O3 on C4 axial; C12 on C4 equatorial; C10 on C9 equatorial; C2 on C13 equatorial; S16 on C15 axial | 4.2
5: O1-C2-O3-C4 -5°; C2-O3-C4-C5 68°; O1-C2-C13-C14 108°; C14-C15-S16-H39 63°; hydrogen bond N19-H···O1 2.16 Å | 13.5

## O=C(O[C@@]12CCCC[C@@H]1CCC2)c1cnns1

1: O1-C2-O3-C4 -1°; C2-O3-C4-C5 64°; O1-C2-C13-C14 -1°; O3 on C4 equatorial; C12 on C4 axial; C10 on C9 equatorial | 0.0
2: O1-C2-O3-C4 1°; C2-O3-C4-C5 69°; O1-C2-C13-C14 1°; O3 on C4 axial; C12 on C4 equatorial; C10 on C9 axial | 0.3
3: O1-C2-O3-C4 1°; C2-O3-C4-C5 -66°; O1-C2-C13-C14 1°; O3 on C4 equatorial; C12 on C4 axial; C10 on C9 equatorial | 1.5
4: O1-C2-O3-C4 1°; C2-O3-C4-C5 69°; O1-C2-C13-C14 -179°; O3 on C4 axial; C12 on C4 equatorial; C10 on C9 axial | 2.3
5: O1-C2-O3-C4 -1°; C2-O3-C4-C5 178°; O1-C2-C13-C14 0°; O3 on C4 axial; C12 on C4 equatorial; C10 on C9 axial | 5.7

## O=C(O[C@@]12CCCC[C@H]1CCC2)c1cnns1

1: O1-C2-O3-C4 0°; C2-O3-C4-C5 65°; O1-C2-C13-C14 1°; O3 on C4 axial; C12 on C4 equatorial; C10 on C9 equatorial | 0.0
2: O1-C2-O3-C4 -1°; C2-O3-C4-C5 65°; O1-C2-C13-C14 178°; O3 on C4 axial; C12 on C4 equatorial; C10 on C9 equatorial | 2.3
3: O1-C2-O3-C4 2°; C2-O3-C4-C5 152°; O1-C2-C13-C14 0°; O3 on C4 axial; C12 on C4 equatorial; C10 on C9 equatorial | 18.1
4: O1-C2-O3-C4 0°; C2-O3-C4-C5 66°; O1-C2-C13-C14 179° | 25.8